**Calculated isomers (isolated molecules, 298.15 K, ±0.2 kcal/mol)**

**C6H5F3O**

isomer: ΔH relative to the lowest isomer listed (kcal/mol)
- C=C/C=C(/C=O)C(F)(F)F: 0.9
- C=C/C=C(\C=O)C(F)(F)F: 0.0

**C12H14N2O**

- CO/C(CCC#N)=N\Cc1ccccc1: 4.1
- CO/C(CCC#N)=N/Cc1ccccc1: 0.0